# Electron affinities of radicals, calculated (isolated molecules, 298.15 K, machine-learned potential, ±2 kJ/mol)

| radical | anion | electron affinity (kJ/mol) |
| --- | --- | --- |
| CC(C)N1CCC(C(F)(F)F)[CH]C1=O | CC(C)N1CCC(C(F)(F)F)[CH-]C1=O | 176.9 |
| CC(C)N1CCC(C2CC2)[CH]C1=O | CC(C)N1CCC(C2CC2)[CH-]C1=O | 141.0 |
| CC(C)N1CCC(Cc2ccccc2)[CH]C1=O | CC(C)N1CCC(Cc2ccccc2)[CH-]C1=O | 147.1 |
| CC(C)N1CCC(F)[CH]C1=O | CC(C)N1CCC(F)[CH-]C1=O | 197.5 |
| CC(C)N1CCC(N(C)C)[CH]C1=O | CC(C)N1CCC(N(C)C)[CH-]C1=O | 162.7 |
| CC(C)N1CCC([NH])CC1=O | CC(C)N1CCC([NH-])CC1=O | 123.2 |
| CC(C)N1CCC(N)[CH]C1=O | CC(C)N1CCC(N)[CH-]C1=O | 154.7 |